# Calculated reaction energies (isolated molecules, 298.15 K, ±4 kJ/mol)

| reaction | heat of reaction (kJ/mol) |
| --- | --- |
| C#CC1CC=C(C(C)(C)C)CC1 + Br ⇌ C#CC1CCC(C(C)(C)C)C(Br)C1 | -60.4 |
| O=C(O)CC1CC=CCC1C=Nc1ccc([N+](=O)[O-])cc1 ⇌ O=C(O)CC=CC=Nc1ccc([N+](=O)[O-])cc1 + C=CC=C | 161.6 |